# Computed conformers (isolated molecules, atoms numbered as in the SMILES, hydrogens last, from a machine-learned potential, ±0.4 kJ/mol)

## NC(=O)N1CC[C@@H]2NCOC[C@@H]2C[C@@H]1NC(=O)NC1CNCNC1

conformer: shape | relative energy (kJ/mol)
1: H25-N1-C2-O3 148°; N1-C2-N4-C5 178°; C13-C14-N15-C16 70°; C14-N15-C16-O17 15°; N15-C16-N18-C19 -170°; C6 on C7 equatorial; C13 on C12 axial; N18 on C19 equatorial | 0.00
2: H25-N1-C2-O3 -16°; N1-C2-N4-C5 -6°; C13-C14-N15-C16 75°; C14-N15-C16-O17 -14°; N15-C16-N18-C19 170°; C6 on C7 equatorial; C13 on C12 axial; N18 on C19 equatorial | 12.37
3: H25-N1-C2-O3 -152°; N1-C2-N4-C5 8°; C13-C14-N15-C16 73°; C14-N15-C16-O17 5°; N15-C16-N18-C19 -172°; C6 on C7 equatorial; C13 on C12 axial; N18 on C19 equatorial | 18.37

## NC(=O)N1CC[C@@H]2NCOC[C@@H]2C[C@H]1NC(=O)NC1CNCNC1

1: H25-N1-C2-O3 -142°; N1-C2-N4-C5 -173°; C13-C14-N15-C16 -149°; C14-N15-C16-O17 -6°; N15-C16-N18-C19 169°; C6 on C7 equatorial; C13 on C12 axial; N18 on C19 axial; hydrogen bond N1-H···O17 1.98 Å | 0.00
2: H25-N1-C2-O3 16°; N1-C2-N4-C5 -165°; C13-C14-N15-C16 -91°; C14-N15-C16-O17 12°; N15-C16-N18-C19 -170°; C6 on C7 equatorial; C13 on C12 axial; N18 on C19 axial | 19.45

## NC(=O)N1CCC[C@@](Cl)(C(=O)N[C@@H]2CCCOC2)C1

1: H20-N1-C2-O3 -12°; N1-C2-N4-C5 179°; C7-C8-C10-O11 63°; C8-C10-N12-C13 177°; C10-N12-C13-C14 -80°; N12 on C13 axial | 0.00
2: H20-N1-C2-O3 -12°; N1-C2-N4-C5 2°; C7-C8-C10-O11 52°; C8-C10-N12-C13 -179°; C10-N12-C13-C14 -82°; N12 on C13 axial | 0.88
3: H20-N1-C2-O3 13°; N1-C2-N4-C5 -12°; C7-C8-C10-O11 50°; C8-C10-N12-C13 -178°; C10-N12-C13-C14 -83°; N12 on C13 axial | 1.66
4: H20-N1-C2-O3 138°; N1-C2-N4-C5 169°; C7-C8-C10-O11 63°; C8-C10-N12-C13 179°; C10-N12-C13-C14 -157°; N12 on C13 equatorial | 1.76
5: H20-N1-C2-O3 139°; N1-C2-N4-C5 170°; C7-C8-C10-O11 63°; C8-C10-N12-C13 178°; C10-N12-C13-C14 -111°; N12 on C13 equatorial | 3.75